Distorted molecules, calculated positions (Å), displacements from the relaxed shape (Å), forces (eV/Å, ±0.009) and work on the way back, half of force times distance (eV). Atoms in the order of the SMILES, hydrogens last

FCCC(=S)[C@@H]1CO1

atom x y z dx dy dz Fx Fy Fz work
F1 0.99 1.14 -1.43 -0.14 0.02 0.00 1.54 3.70 1.00 0.07
C2 0.68 -0.02 -1.88 0.02 0.09 -0.01 -4.07 -3.67 -0.64 0.20
C3 0.16 -0.89 -0.67 -0.04 0.04 0.01 1.70 -0.42 -3.97 0.06
C4 -0.95 -0.37 -0.01 0.06 -0.03 -0.01 -5.81 1.77 0.42 0.20
S5 -2.49 -0.30 -0.75 -0.04 -0.08 0.00 1.87 -0.04 0.98 0.04
C6 -0.83 0.13 1.38 0.02 -0.04 0.00 -0.72 1.69 1.30 0.04
C7 0.32 1.11 1.74 -0.01 0.14 0.01 -4.19 -3.12 3.18 0.18
O8 0.29 -0.37 2.09 0.08 0.01 -0.07 -0.69 1.32 0.52 0.04
H9 1.47 -0.54 -2.38 -0.01 0.07 0.00 0.65 -0.01 -0.12 0.00
H10 -0.23 0.05 -2.55 -0.07 -0.02 0.01 1.14 0.04 0.39 0.04
H11 -0.07 -1.85 -1.09 0.00 0.07 -0.05 0.02 -0.60 -0.06 0.02
H12 0.90 -0.93 0.01 -0.11 0.11 -0.02 2.72 -0.69 1.93 0.21
H13 -1.87 0.33 1.95 -0.09 -0.02 0.03 2.57 -0.74 -1.27 0.13
H14 0.13 1.76 2.63 -0.10 0.05 0.12 0.43 -0.49 -1.06 0.10
H15 1.08 1.18 1.11 -0.01 0.03 0.13 2.84 1.25 -2.62 0.17

Sum of the work: 1.49 eV. Energy above the relaxed shape: 1.50 eV

COC(=O)[C@@H]1N[C@H]1OC

atom x y z dx dy dz Fx Fy Fz work
C1 -1.71 2.94 -1.17 0.00 0.00 0.00 0.00 0.00 0.03 0.00
O2 -0.80 2.26 -0.30 0.00 0.00 0.00 -0.04 0.08 0.01 0.00
C3 -0.36 1.08 -0.76 0.00 0.00 0.00 0.11 -0.10 -0.01 0.00
O4 -0.68 0.61 -1.83 0.00 0.00 0.00 -0.03 0.03 0.00 0.00
C5 0.55 0.42 0.20 0.00 0.00 0.00 -0.07 0.20 -0.28 0.00
N6 1.45 -0.62 -0.36 0.00 0.00 0.00 0.19 0.11 -0.42 0.00
C7 0.31 -1.02 0.44 0.00 0.00 0.00 -1.05 1.23 -4.24 0.00
O8 0.56 -1.46 1.60 -0.02 0.04 -0.10 1.51 -2.93 5.90 0.37
C9 1.10 -2.82 1.65 0.00 0.00 0.00 -0.38 0.76 -0.69 0.00
H10 -1.25 3.11 -2.13 0.00 0.00 0.00 0.00 0.00 0.00 0.00
H11 -2.61 2.34 -1.30 0.00 0.00 0.00 0.00 0.00 -0.01 0.00
H12 -1.94 3.87 -0.67 0.00 0.00 0.00 0.00 -0.02 -0.01 0.00
H13 0.96 1.01 1.00 0.00 0.00 0.00 -0.01 0.00 0.03 0.00
H14 1.21 -0.73 -1.34 0.00 0.00 0.00 0.02 0.08 -0.02 0.00
H15 -0.52 -1.50 -0.07 0.00 0.00 0.00 -0.10 0.11 -0.37 0.00
H16 2.03 -2.84 1.07 0.00 0.00 0.00 -0.03 0.00 0.02 0.00
H17 1.30 -3.12 2.67 0.00 0.00 0.00 -0.16 0.42 0.04 0.00
H18 0.38 -3.51 1.20 0.00 0.00 0.00 0.03 0.03 0.02 0.00

Sum of the work: 0.37 eV. Energy above the relaxed shape: 0.34 eV

NCC/N=C/Oc1ccccc1

atom x y z dx dy dz Fx Fy Fz work
N1 -3.30 -0.49 0.55 -0.07 -0.09 0.03 7.38 7.04 -2.24 0.61
C2 -2.66 0.19 1.73 0.00 0.00 0.00 -1.05 -0.86 -0.16 0.00
C3 -1.83 1.40 1.36 0.00 0.00 0.00 -0.20 -0.23 -0.42 0.00
N4 -0.72 0.98 0.51 0.00 0.00 0.00 0.01 -0.01 0.03 0.00
C5 -0.66 1.50 -0.63 0.00 0.00 0.00 0.00 0.02 -0.05 0.00
O6 0.28 1.20 -1.56 0.00 0.00 0.00 0.00 0.00 0.01 0.00
C7 1.23 0.25 -1.19 0.00 0.00 0.00 0.02 -0.02 -0.01 0.00
C8 2.32 0.62 -0.42 0.00 0.00 0.00 -0.01 -0.02 -0.01 0.00
C9 3.30 -0.32 -0.13 0.00 0.00 0.00 -0.01 0.00 0.00 0.00
C10 3.18 -1.62 -0.61 0.00 0.00 0.00 -0.01 0.01 -0.01 0.00
C11 2.08 -1.98 -1.38 0.00 0.00 0.00 0.01 -0.03 0.00 0.00
C12 1.10 -1.04 -1.68 0.00 0.00 0.00 0.00 0.04 0.02 0.00
H13 -3.85 -1.16 0.76 0.00 0.00 0.00 -4.54 -6.09 2.05 0.00
H14 -2.48 -0.80 -0.04 0.00 0.00 0.00 -1.63 0.04 0.69 0.00
H15 -3.48 0.51 2.37 0.00 0.00 0.00 0.09 0.06 0.11 0.00
H16 -2.03 -0.51 2.30 0.00 0.00 0.00 0.00 0.06 -0.02 0.00
H17 -2.46 2.14 0.86 0.00 0.00 0.00 0.01 0.04 -0.01 0.00
H18 -1.41 1.84 2.26 0.00 0.00 0.00 -0.07 -0.07 0.02 0.00
H19 -1.36 2.24 -1.03 0.00 0.00 0.00 0.00 0.01 -0.01 0.00
H20 2.39 1.64 -0.06 0.00 0.00 0.00 0.00 0.01 0.00 0.00
H21 4.15 -0.04 0.47 0.00 0.00 0.00 0.00 0.00 0.00 0.00
H22 3.94 -2.35 -0.38 0.00 0.00 0.00 0.00 -0.01 0.01 0.00
H23 1.99 -2.99 -1.76 0.00 0.00 0.00 0.00 0.01 0.00 0.00
H24 0.24 -1.29 -2.28 0.00 0.00 0.00 -0.01 -0.01 -0.01 0.00

Sum of the work: 0.61 eV. Energy above the relaxed shape: 0.56 eV

Fc1ccc(C2=CCC[C@@H]2S)cc1

atom x y z dx dy dz Fx Fy Fz work
F1 2.60 -3.98 0.55 -0.11 0.10 0.05 5.00 -7.15 0.57 0.62
C2 1.90 -3.04 0.28 -0.04 -0.05 -0.05 -3.85 5.99 -0.27 0.07
C3 1.46 -2.67 -0.96 -0.02 0.03 -0.02 0.14 -2.38 -4.16 0.00
C4 0.57 -1.57 -1.07 -0.12 0.00 0.05 2.80 -3.53 -6.92 0.34
C5 0.44 -0.78 -0.05 0.10 -0.03 -0.01 -5.91 5.52 -2.80 0.36
C6 -0.53 0.35 -0.25 -0.03 -0.09 -0.02 1.21 1.65 2.26 0.12
C7 -1.20 0.74 -1.31 -0.03 -0.06 0.03 1.07 0.76 1.60 0.01
C8 -1.73 2.06 -1.13 0.13 -0.07 0.06 -5.29 1.71 -3.59 0.51
C9 -1.82 2.38 0.24 0.04 0.06 -0.10 -2.83 -2.79 6.74 0.48
C10 -0.69 1.51 0.86 -0.01 0.03 0.01 -0.27 -1.69 -1.57 0.03
S11 0.73 2.60 0.91 -0.07 0.04 -0.07 1.32 -0.91 0.39 0.08
C12 0.80 -1.07 1.13 -0.03 0.01 -0.09 3.81 -2.96 9.22 0.49
C13 1.57 -2.26 1.34 -0.06 -0.06 -0.08 -0.52 1.72 3.81 0.19
H14 1.86 -3.46 -1.95 0.11 -0.13 -0.18 -1.60 2.75 3.03 0.54
H15 0.25 -1.25 -2.16 -0.09 0.08 -0.05 0.46 -0.78 2.56 0.12
H16 -1.20 0.37 -2.24 -0.03 0.12 0.03 -0.02 -1.87 -3.13 0.16
H17 -2.77 2.16 -1.64 0.09 0.02 -0.03 0.95 -0.60 0.90 -0.02
H18 -1.38 2.89 -1.65 -0.10 -0.02 0.04 2.11 0.95 -1.26 0.14
H19 -1.86 3.34 0.69 -0.07 -0.03 0.05 0.51 1.18 -0.63 0.05
H20 -2.86 1.94 0.83 -0.08 0.03 0.08 2.41 0.68 -1.97 0.17
H21 -0.94 1.00 1.78 -0.06 -0.06 -0.05 0.09 0.61 0.48 0.03
H22 1.70 1.61 1.02 -0.01 0.02 0.04 -0.64 0.86 -0.07 -0.01
H23 0.61 -0.50 2.12 0.02 -0.04 0.04 0.03 -0.54 -2.08 0.03
H24 1.95 -2.57 2.46 -0.06 -0.10 0.06 -1.01 0.84 -3.10 0.10

Sum of the work: 4.59 eV. Energy above the relaxed shape: 4.71 eV

C=CCCC(=O)OCCCl

atom x y z dx dy dz Fx Fy Fz work
C1 -0.13 0.25 -2.48 0.03 -0.03 -0.08 -3.55 3.81 4.71 0.30
C2 -1.05 0.88 -1.57 0.02 0.04 0.03 1.82 -3.32 -4.26 0.11
C3 -0.83 2.02 -0.72 -0.04 0.00 0.00 2.59 1.39 -0.39 0.05
C4 -0.81 1.61 0.72 0.05 -0.03 -0.05 -2.49 -0.27 2.25 0.11
C5 0.22 0.56 1.10 0.02 -0.06 0.02 -1.37 1.78 -2.23 0.09
O6 1.36 0.82 0.88 -0.02 0.01 -0.09 1.88 -0.46 0.65 0.05
O7 -0.31 -0.61 1.37 0.02 -0.05 -0.08 0.00 -1.18 1.19 0.02
C8 0.68 -1.67 1.70 0.07 -0.06 0.01 -4.83 -0.45 -0.33 0.16
C9 1.00 -2.25 0.42 -0.03 -0.02 0.04 3.59 -0.15 -1.46 0.08
Cl10 2.14 -3.66 0.71 0.05 -0.03 0.00 -0.64 0.53 -0.24 0.02
H11 -0.40 -0.57 -3.01 0.00 0.01 0.00 -0.65 -2.04 -1.36 0.01
H12 0.80 0.69 -2.54 -0.04 0.02 -0.07 2.03 0.58 -0.39 0.02
H13 -2.02 0.43 -1.56 0.05 0.01 -0.01 -0.76 -0.32 0.22 0.02
H14 -1.56 2.85 -0.88 -0.05 0.04 0.03 0.58 -0.58 0.07 0.03
H15 0.24 2.36 -0.98 0.04 -0.05 -0.05 -1.60 0.12 0.49 0.05
H16 -1.84 1.30 1.07 0.00 0.06 0.05 0.95 -0.11 -0.68 0.02
H17 -0.69 2.49 1.34 -0.02 -0.03 -0.04 0.65 0.30 0.21 0.02
H18 0.10 -2.40 2.30 0.01 -0.07 -0.01 0.58 0.63 -0.06 0.02
H19 1.40 -1.19 2.22 -0.08 0.03 0.00 2.83 0.99 1.57 0.10
H20 1.56 -1.53 -0.22 -0.03 -0.01 0.01 -0.38 -0.55 0.51 -0.01
H21 0.17 -2.58 -0.13 0.00 0.01 0.04 -1.20 -0.69 -0.44 0.01

Sum of the work: 1.28 eV. Energy above the relaxed shape: 1.31 eV